Computed bonds broken and formed (gas phase, 298.15 K, bond dissociation enthalpies in kcal/mol, ±0.5 kcal/mol):

2-azidocarbonylfuran, [N-]=[N+]=NC(=O)c1ccco1 + hydrogen chloride, Cl -> 2-chlorofuran, Clc1ccco1 + [N-]=[N+]=NC=O: ΔH 17.7 kcal/mol
  broken: C-C in 2-azidocarbonylfuran, [N-]=[N+]=NC(=O)c1ccco1 110.7, Cl-H in hydrogen chloride, Cl 103.0
  formed: C-Cl in 2-chlorofuran, Clc1ccco1 101.1, C-H in [N-]=[N+]=NC=O 94.9

[N-]=[N+]=Nc1ccc([N+](=O)[O-])o1 + hydrogen, [H][H] -> 2-azidofuran, [N-]=[N+]=Nc1ccco1 + O=[NH+][O-]: ΔH -10.8 kcal/mol
  broken: C-N in [N-]=[N+]=Nc1ccc([N+](=O)[O-])o1 76.3, H-H in hydrogen, [H][H] 104.1
  formed: C-H in 2-azidofuran, [N-]=[N+]=Nc1ccco1 120.8, N-H in O=[NH+][O-] 70.4